## Conformers of NC(=O)CC(=O)CCc1ccccc1, calculated (isolated molecules, atoms numbered as in the SMILES, hydrogens last, ±0.004 eV)

conformer	shape	energy above the lowest (eV)
1	H15-N1-C2-O3 15°; N1-C2-C4-C5 70°; C2-C4-C5-O6 -105°; C4-C5-C7-C8 -139°; C5-C7-C8-C9 61°	0.000
2	H15-N1-C2-O3 168°; N1-C2-C4-C5 18°; C2-C4-C5-O6 -6°; C4-C5-C7-C8 111°; C5-C7-C8-C9 -60°; hydrogen bond N1-H···O6 1.95 Å	0.031
3	H15-N1-C2-O3 179°; N1-C2-C4-C5 -4°; C2-C4-C5-O6 7°; C4-C5-C7-C8 107°; C5-C7-C8-C9 -60°; hydrogen bond N1-H···O6 1.93 Å	0.032
4	H15-N1-C2-O3 -167°; N1-C2-C4-C5 -38°; C2-C4-C5-O6 36°; C4-C5-C7-C8 -174°; C5-C7-C8-C9 -178°; hydrogen bond N1-H···O6 1.99 Å	0.042